Reaction enthalpies from bond strengths (computed, isolated molecules, 298.15 K, bond dissociation enthalpies in kcal/mol, ±0.5 kcal/mol)

Cc1csc(C)n1 + OO (hydrogen peroxide) -> O (water) + Cc1csc(CO)n1; broken H-C in Cc1csc(C)n1 88.7, O-O in OO (hydrogen peroxide) 50.1; formed H-O in O (water) 118.6, C-O in Cc1csc(CO)n1 80.7; ΔH 138.8 - 199.3 = -60.5 kcal/mol

Cc1csc(O)n1 + OO (hydrogen peroxide) -> Oc1csc(O)n1 + CO (methanol); broken C-C in Cc1csc(O)n1 107.4, O-O in OO (hydrogen peroxide) 50.1; formed C-O in Oc1csc(O)n1 115.1, C-O in CO (methanol) 91.8; ΔH 157.5 - 206.9 = -49.4 kcal/mol